Computed isomers (gas phase, 298.15 K, ±0.011 eV):

**C8H14ClNO2**

isomer	ΔH relative to the lowest isomer listed (eV)
CN[C@@H]1C[C@@]2(O)C[C@@H](Cl)[C@@]2(O)C1	0.000
CN[C@@H]1C[C@@]2(O)C[C@H](Cl)[C@@]2(O)C1	0.136
CN[C@@H]1C[C@]2(O)C[C@@H](Cl)[C@@]2(O)C1	1.100
CN[C@@H]1C[C@@]2(O)C[C@H](Cl)[C@]2(O)C1	1.241

**C11H18N4O4S2**

isomer	ΔH relative to the lowest isomer listed (eV)
CS(=O)(=O)[C@@H]1CCN(COc2csnn2)C[C@@H](C(N)=O)C1	0.029
CS(=O)(=O)[C@@H]1CCN(COc2csnn2)C[C@H](C(N)=O)C1	0.000